**Geometry and vibrations (computed, gas phase, Å, at the energy minimum)**

**O/C=C/C=C\C=C\Cc1ccccc1, C13H14O**

28
O/C=C/C=C\C=C\Cc1ccccc1
H -2.681 0.989 -1.214
H 0.436 1.186 -4.145
C 1.961 0.967 2.069
C 0.260 -0.670 -3.079
C -1.504 -0.790 -1.424
C -1.613 -1.358 1.031
H 3.337 1.653 3.538
H 3.591 2.321 0.815
C 3.041 1.635 2.499
H -2.241 -2.603 -0.573
H 1.411 0.243 4.022
H 1.719 0.986 1.013
C -0.437 -1.376 -2.105
H -0.151 -2.392 -1.865
H -3.265 -1.218 -0.297
C -1.858 0.521 -1.739
H -1.455 2.246 -2.949
C -2.220 -1.536 -0.334
O 3.891 2.359 1.727
C 0.019 -0.490 2.646
C -1.164 1.232 -2.713
C -0.102 0.638 -3.386
H -0.018 -0.120 0.496
C 1.118 0.220 2.978
H -0.515 -1.002 3.438
C -0.521 -0.630 1.308
H 1.083 -1.140 -3.599
H -2.118 -1.871 1.843

Frequencies (harmonic, cm-1): 25, 34, 37, 92, 110, 156, 171, 192, 259, 273, 318, 336, 411, 441, 460, 499, 499, 530, 629, 642, 656, 712, 751, 770, 823, 826, 844, 860, 931, 940, 955, 978, 987, 1004, 1005, 1007, 1021, 1050, 1053, 1099, 1134, 1171, 1172, 1198, 1200, 1228, 1235, 1258, 1291, 1331, 1334, 1353, 1362, 1367, 1386, 1462, 1484, 1487, 1534, 1630, 1633, 1654, 1695, 1702, 3020, 3054, 3136, 3147, 3157, 3168, 3171, 3172, 3177, 3185, 3195, 3206, 3207, 3821
Zero-point energy: 146.5 kcal/mol
Entropy at 298.15 K (vibrations below 60 cm^-1 counted as 60): 486.2 J/(mol K)
Rotational constants (GHz): 0.858, 0.365, 0.282

**CN([C@@H]1CCNCS1)[C@@H]1C[C@H]([Si](C)(C)C)O[C@@H]1F, C12H25FN2OSSi**

43
CN([C@@H]1CCNCS1)[C@@H]1C[C@H]([Si](C)(C)C)O[C@@H]1F
H 0.899 0.659 -1.982
H -0.995 2.793 4.431
C -0.466 0.961 0.129
C -0.535 -3.171 -3.323
H -2.887 -3.952 -1.064
H 0.994 -4.244 -2.280
H -2.122 4.011 1.779
H 2.162 -0.542 -1.688
C -0.484 1.225 1.633
H 1.022 -1.612 1.657
C 0.715 -3.206 -2.455
C 0.866 -0.626 1.226
H -0.832 -2.127 -3.488
S -0.749 -3.517 -0.193
H -1.477 0.987 2.031
C -0.157 -0.533 0.096
H -0.828 5.206 1.803
Si 0.079 2.938 2.204
H -2.321 -2.328 -1.527
H 0.667 2.204 4.482
H -1.417 1.200 -0.343
H -0.309 -3.616 -4.292
H 0.321 1.539 -0.352
H -2.395 -4.003 -3.338
H 0.344 3.941 4.454
N 0.159 -1.132 -1.193
C -1.091 4.200 1.474
O 0.434 0.234 2.205
H 2.208 4.166 1.968
C 1.124 -0.402 -2.011
H 1.870 3.241 0.507
C -2.041 -3.386 -1.449
H 1.542 -2.729 -2.982
F 2.116 -0.211 0.749
C 1.819 3.217 1.596
H -1.055 4.189 0.384
H -1.037 -1.055 0.477
H 2.474 2.417 1.942
H 1.428 -2.691 -0.496
N -1.604 -3.955 -2.708
C 0.512 -2.550 -1.087
H 1.031 -0.717 -3.047
C 0.017 2.975 4.067

Frequencies (harmonic, cm-1): 14, 29, 37, 46, 65, 101, 115, 132, 135, 153, 156, 163, 166, 181, 199, 211, 224, 235, 264, 297, 314, 335, 349, 383, 403, 428, 459, 480, 496, 537, 574, 632, 674, 679, 681, 695, 704, 712, 740, 755, 767, 783, 798, 860, 863, 865, 868, 872, 884, 913, 933, 973, 985, 997, 1014, 1034, 1070, 1078, 1101, 1124, 1146, 1153, 1161, 1180, 1201, 1216, 1234, 1264, 1272, 1288, 1289, 1296, 1298, 1311, 1317, 1320, 1334, 1346, 1362, 1365, 1380, 1386, 1413, 1419, 1457, 1459, 1461, 1464, 1469, 1471, 1475, 1478, 1481, 1486, 1496, 1503, 1514, 1527, 2960, 2972, 2982, 3002, 3006, 3025, 3029, 3030, 3061, 3064, 3071, 3087, 3104, 3107, 3108, 3109, 3110, 3111, 3114, 3116, 3118, 3122, 3127, 3157, 3518
Zero-point energy: 231.1 kcal/mol
Entropy at 298.15 K (vibrations below 60 cm^-1 counted as 60): 632.4 J/(mol K)
Rotational constants (GHz): 0.803, 0.163, 0.160

**CC[C@@](O)(C#N)COc1ccccc1, C11H13NO2**

27
CC[C@@](O)(C#N)COc1ccccc1
H 1.090 -0.188 0.844
N -0.325 2.751 -2.195
C -0.702 -3.762 -0.043
O -0.786 -0.081 -0.017
H 1.065 -0.155 -0.945
H -4.028 -3.159 0.038
H 0.834 -2.267 -0.073
H 1.796 4.091 1.072
H 2.700 1.761 -0.701
H 2.537 1.703 1.055
C -0.229 -2.449 -0.047
C -2.511 -1.657 0.011
H 1.948 4.159 -0.685
C 0.693 1.743 0.025
H -2.418 -5.046 -0.009
H 3.382 3.929 0.314
C 0.108 2.310 -1.218
C -1.141 -1.402 -0.018
C 0.592 0.225 -0.037
H -0.867 1.805 1.153
C 2.151 2.172 0.149
H -3.197 -0.823 0.023
O -0.000 2.227 1.152
C 2.327 3.680 0.217
H 0.009 -4.575 -0.067
C -2.965 -2.966 0.015
C -2.062 -4.027 -0.011

Frequencies (harmonic, cm-1): 29, 42, 77, 100, 118, 162, 178, 223, 232, 244, 269, 326, 414, 419, 432, 450, 484, 512, 568, 584, 622, 659, 701, 738, 764, 802, 829, 849, 899, 943, 978, 985, 999, 1015, 1041, 1053, 1072, 1100, 1104, 1119, 1172, 1195, 1202, 1223, 1274, 1281, 1329, 1340, 1354, 1360, 1400, 1424, 1429, 1482, 1493, 1506, 1508, 1518, 1536, 1640, 1654, 2284, 3023, 3048, 3053, 3082, 3097, 3129, 3145, 3188, 3195, 3207, 3215, 3221, 3790
Zero-point energy: 138.9 kcal/mol
Entropy at 298.15 K (vibrations below 60 cm^-1 counted as 60): 484.5 J/(mol K)
Rotational constants (GHz): 1.802, 0.316, 0.299

**OCc1ccc(Cl)cn1, C6H6ClNO**

15
OCc1ccc(Cl)cn1
N -0.401 0.111 -1.070
C -0.159 -1.178 -1.325
C -0.411 2.055 0.356
C 0.707 -1.530 0.883
H 1.137 -2.180 1.631
H -0.410 -1.545 -2.310
C -0.105 0.594 0.133
H -1.005 1.966 -1.453
O -0.956 2.661 -0.783
H 0.511 2.568 0.645
C 0.454 -0.195 1.139
H 0.684 0.236 2.103
Cl 0.673 -3.681 -0.767
C 0.390 -2.025 -0.377
H -1.109 2.142 1.194

Frequencies (harmonic, cm-1): 41, 107, 188, 295, 309, 362, 409, 427, 503, 515, 644, 698, 729, 836, 837, 940, 986, 1037, 1041, 1114, 1138, 1147, 1232, 1267, 1268, 1303, 1344, 1398, 1474, 1509, 1522, 1610, 1637, 3011, 3039, 3192, 3197, 3215, 3702
Zero-point energy: 70.4 kcal/mol
Entropy at 298.15 K (vibrations below 60 cm^-1 counted as 60): 373.9 J/(mol K)
Rotational constants (GHz): 4.649, 0.704, 0.614

**CCc1cccc(CO)c1S(C)(=O)=O, C10H14O3S**

28
CCc1cccc(CO)c1S(C)(=O)=O
C -1.430 -0.336 -2.267
H 2.882 -2.277 -0.720
C -0.498 0.262 1.004
C -1.647 1.245 1.023
C -1.196 2.632 1.478
C 0.292 -0.087 -0.109
H 2.384 -2.315 1.344
S -0.088 0.655 -1.685
O 1.493 -2.165 -2.179
H -1.701 0.064 -3.242
C 1.590 -1.586 1.252
H -2.134 1.329 0.058
H -2.260 -0.252 -1.572
C 0.844 -1.233 2.367
H 1.060 -1.677 3.329
H -0.481 3.047 0.773
O -0.559 1.992 -1.484
H -1.086 -1.364 -2.344
H 1.315 -1.472 -2.822
C 1.333 -1.037 -0.000
H -2.049 3.307 1.540
H -0.794 -0.065 3.093
C 2.211 -1.529 -1.136
C -0.192 -0.328 2.234
H -0.729 2.581 2.461
H 2.815 -0.713 -1.528
H -2.384 0.857 1.728
O 1.011 0.465 -2.594

Frequencies (harmonic, cm-1): 56, 59, 126, 137, 142, 183, 220, 227, 241, 254, 269, 279, 312, 357, 382, 415, 472, 491, 518, 548, 553, 565, 587, 665, 745, 774, 794, 802, 812, 910, 931, 973, 978, 982, 1004, 1011, 1063, 1077, 1087, 1100, 1146, 1186, 1192, 1223, 1262, 1268, 1294, 1325, 1350, 1356, 1358, 1411, 1414, 1431, 1457, 1466, 1473, 1490, 1500, 1506, 1508, 1519, 1623, 1631, 3043, 3052, 3055, 3066, 3114, 3115, 3142, 3150, 3164, 3171, 3176, 3186, 3204, 3795
Zero-point energy: 144.3 kcal/mol
Entropy at 298.15 K (vibrations below 60 cm^-1 counted as 60): 483.4 J/(mol K)
Rotational constants (GHz): 0.782, 0.671, 0.413

**c1ccc(N[C@@H]2CCC[C@@H]3CC[C@@H]4CCCC[C@@H]4[C@@H]32)cc1, C20H29N**

50
c1ccc(N[C@@H]2CCC[C@@H]3CC[C@@H]4CCCC[C@@H]4[C@@H]32)cc1
H -4.381 4.040 -1.376
C -1.284 -2.409 -0.950
H 3.938 -0.317 -1.494
H -1.188 0.034 0.146
C -0.629 -1.313 1.706
H 0.347 -2.557 3.171
C -2.876 3.095 -2.593
C -0.939 2.220 -1.426
H 3.324 1.760 -0.221
C -3.425 3.539 -1.391
H -2.702 -1.676 1.304
H -1.983 -2.838 2.407
H -3.406 3.253 -3.522
H 0.126 -0.946 -1.658
H 2.239 -0.686 -1.665
C -2.721 3.323 -0.215
H 0.705 1.580 -2.385
C 0.612 -2.009 2.263
C 0.805 0.488 0.749
H -1.119 -3.078 -1.797
H -2.477 -3.829 0.165
H -0.939 -0.574 2.455
C -1.489 2.673 -0.223
H 2.653 0.721 1.756
H 2.605 -1.501 2.946
H 2.678 -1.907 0.287
H -2.149 -1.785 -1.201
H -0.761 -3.890 0.515
H 3.985 -0.858 0.774
C -0.295 -0.542 0.415
H -0.968 2.514 0.709
H 2.724 1.788 -1.857
H 0.805 -2.147 -0.568
H -3.129 3.660 0.728
C -0.065 -1.513 -0.749
N 0.261 1.527 -1.483
C -1.591 -3.208 0.309
C 2.965 -0.198 -1.016
C 2.970 -0.859 0.370
C 1.708 -0.996 2.578
H 0.982 -2.753 1.554
H 1.186 2.506 0.101
C -1.802 -2.269 1.492
H 0.358 1.078 1.557
C -1.654 2.445 -2.613
H -1.240 2.096 -3.552
C 1.194 1.512 -0.365
C 2.616 1.278 -0.897
H 1.356 -0.347 3.385
C 2.070 -0.124 1.374

Frequencies (harmonic, cm-1): 32, 49, 66, 118, 129, 146, 166, 198, 208, 225, 251, 276, 285, 320, 339, 355, 373, 392, 405, 418, 426, 471, 486, 505, 518, 544, 547, 610, 622, 628, 642, 704, 746, 757, 764, 793, 818, 822, 829, 851, 866, 870, 883, 889, 896, 915, 935, 948, 972, 976, 984, 989, 998, 1010, 1014, 1037, 1048, 1053, 1064, 1070, 1091, 1101, 1108, 1111, 1117, 1132, 1139, 1163, 1170, 1183, 1185, 1200, 1216, 1229, 1239, 1262, 1274, 1284, 1290, 1291, 1314, 1322, 1331, 1335, 1345, 1348, 1353, 1358, 1363, 1366, 1371, 1374, 1380, 1383, 1388, 1392, 1394, 1406, 1411, 1416, 1424, 1460, 1484, 1488, 1491, 1495, 1496, 1500, 1505, 1514, 1520, 1528, 1543, 1634, 1656, 2965, 2984, 2989, 2999, 3013, 3014, 3016, 3018, 3023, 3032, 3032, 3034, 3050, 3055, 3057, 3059, 3069, 3072, 3073, 3076, 3082, 3103, 3114, 3163, 3180, 3190, 3205, 3211, 3600
Zero-point energy: 286.8 kcal/mol
Entropy at 298.15 K (vibrations below 60 cm^-1 counted as 60): 551.2 J/(mol K)
Rotational constants (GHz): 0.446, 0.244, 0.199